**Reaction enthalpies from bond strengths, computed (isolated molecules, 298.15 K, bond dissociation enthalpies in kJ/mol, machine-learned potential, ±1.9 kJ/mol)**

CP(C)C(O)CO + ammonia, N -> CP(C)C(O)C(N)O + hydrogen, [H][H]; broken C-H in CP(C)C(O)CO 393.4, N-H in ammonia, N 448.6; formed C-N in CP(C)C(O)C(N)O 373.5, H-H in hydrogen, [H][H] 435.4; ΔH 842.0 - 808.9 = 33.1 kJ/mol

C=C(C)NC(N)=S + hydrogen, [H][H] -> C=CNC(N)=S + methane, C; broken C-C in C=C(C)NC(N)=S 406.5, H-H in hydrogen, [H][H] 435.4; formed C-H in C=CNC(N)=S 443.6, C-H in methane, C 438.0; ΔH 841.9 - 881.6 = -39.7 kJ/mol

CC(C#N)C1CC1 + water, O -> methanol, CO + cyanomethylcyclopropane, N#CCC1CC1; broken C-C in CC(C#N)C1CC1 330.2, O-H in water, O 496.4; formed C-O in methanol, CO 384.1, C-H in cyanomethylcyclopropane, N#CCC1CC1 374.4; ΔH 826.6 - 758.5 = 68.1 kJ/mol

[N-]=[N+]=NC(=O)C=CCO + chloromethane, CCl -> CC=CC(=O)N=[N+]=[N-] + OCCl; broken C-C in [N-]=[N+]=NC(=O)C=CCO 415.6, C-Cl in chloromethane, CCl 349.7; formed C-C in CC=CC(=O)N=[N+]=[N-] 434.8, C-Cl in OCCl 348.1; ΔH 765.3 - 782.9 = -17.6 kJ/mol